Calculated positions (Å), molecules relaxed and distorted. Atoms in the order of the SMILES, hydrogens last

**COC(=O)[C@@H]1CCC=C1c1ccc([N+](=O)[O-])cc1**

Relaxed:
atom	x (Å)	y (Å)	z (Å)
C1	0.528	-2.953	-2.463
O2	-0.409	-2.090	-1.807
C3	-0.365	-2.138	-0.467
O4	0.383	-2.858	0.147
C5	-1.364	-1.187	0.160
C6	-2.767	-1.296	-0.472
C7	-2.842	-0.165	-1.509
C8	-1.805	0.799	-1.022
C9	-0.990	0.265	-0.100
C10	0.140	0.918	0.571
C11	0.361	2.298	0.437
C12	1.424	2.919	1.066
C13	2.277	2.148	1.844
N14	3.406	2.799	2.516
O15	3.548	4.002	2.347
O16	4.139	2.100	3.202
C17	2.092	0.787	2.008
C18	1.019	0.177	1.369
H19	0.335	-3.989	-2.201
H20	0.381	-2.789	-3.524
H21	1.544	-2.695	-2.171
H22	-1.372	-1.423	1.223
H23	-3.504	-1.120	0.311
H24	-2.956	-2.280	-0.898
H25	-3.836	0.280	-1.566
H26	-2.586	-0.519	-2.510
H27	-1.715	1.802	-1.415
H28	-0.315	2.894	-0.157
H29	1.598	3.979	0.971
H30	2.776	0.224	2.622
H31	0.881	-0.887	1.488

0.729 eV higher:
atom	x (Å)	y (Å)	z (Å)
C1	0.497	-2.966	-2.468
O2	-0.403	-2.075	-1.812
C3	-0.368	-2.184	-0.467
O4	0.375	-2.869	0.137
C5	-1.364	-1.146	0.144
C6	-2.763	-1.304	-0.460
C7	-2.887	-0.196	-1.517
C8	-1.809	0.802	-1.062
C9	-0.979	0.254	-0.076
C10	0.148	0.936	0.550
C11	0.337	2.279	0.457
C12	1.385	2.918	1.084
C13	2.277	2.128	1.852
N14	3.422	2.793	2.514
O15	3.580	3.998	2.354
O16	4.160	2.135	3.238
C17	2.053	0.798	2.039
C18	1.054	0.164	1.358
H19	0.337	-4.003	-2.211
H20	0.396	-2.807	-3.568
H21	1.572	-2.673	-2.188
H22	-1.316	-1.421	1.229
H23	-3.490	-1.144	0.265
H24	-2.966	-2.248	-0.914
H25	-3.825	0.247	-1.546
H26	-2.581	-0.496	-2.520
H27	-1.732	1.819	-1.405
H28	-0.332	2.917	-0.171
H29	1.599	3.989	0.966
H30	2.748	0.222	2.605
H31	0.898	-0.875	1.505

**CC#CCN(C)/C=C\N(C)C**

5.822 eV higher:
atom	x (Å)	y (Å)	z (Å)
C1	-1.309	2.281	-3.541
C2	-0.613	1.349	-2.713
C3	-0.017	0.551	-1.866
C4	0.710	-0.439	-1.169
N5	-0.255	-1.392	-0.455
C6	-1.197	-2.189	-1.275
C7	-1.103	-0.613	0.708
C8	-0.465	-0.048	1.542
N9	0.944	0.312	1.780
C10	1.158	1.237	2.933
C11	1.590	-0.969	2.141
H12	-1.598	2.987	-3.030
H13	-1.861	1.781	-4.277
H14	-0.397	2.745	-4.267
H15	1.306	-1.022	-1.581
H16	1.265	0.015	-0.334
H17	-1.779	-1.417	-1.900
H18	-0.579	-2.798	-1.810
H19	-1.706	-2.875	-0.622
H20	-2.058	-0.712	0.538
H21	-1.203	0.515	2.283
H22	2.231	1.253	3.061
H23	0.686	2.172	2.892
H24	0.808	0.844	4.004
H25	1.514	-1.677	1.199
H26	1.300	-1.683	3.038
H27	2.614	-0.848	2.133

Relaxed:
atom	x (Å)	y (Å)	z (Å)
C1	-1.200	2.249	-3.573
C2	-0.525	1.294	-2.700
C3	0.042	0.516	-1.971
C4	0.681	-0.463	-1.078
N5	-0.270	-1.302	-0.349
C6	-1.104	-2.098	-1.230
C7	-1.003	-0.614	0.638
C8	-0.484	0.101	1.651
N9	0.882	0.266	1.939
C10	1.121	1.189	3.031
C11	1.606	-0.984	2.123
H12	-1.737	2.994	-2.989
H13	-1.914	1.745	-4.221
H14	-0.480	2.768	-4.203
H15	1.327	-1.120	-1.662
H16	1.298	0.063	-0.350
H17	-1.783	-1.484	-1.834
H18	-0.469	-2.671	-1.904
H19	-1.692	-2.795	-0.636
H20	-2.082	-0.680	0.571
H21	-1.178	0.628	2.294
H22	2.191	1.371	3.120
H23	0.628	2.137	2.827
H24	0.757	0.801	3.993
H25	1.424	-1.643	1.278
H26	1.292	-1.501	3.039
H27	2.672	-0.772	2.191

**COC(=O)CC(Br)Br**

0.827 eV higher:
atom	x (Å)	y (Å)	z (Å)
C1	-0.090	-1.886	-1.850
O2	0.636	-1.128	-0.812
C3	-0.201	-0.319	-0.033
O4	-1.381	-0.297	-0.244
C5	0.514	0.398	0.972
C6	-0.217	1.736	1.283
Br7	0.596	2.530	2.924
Br8	-0.010	2.927	-0.310
H9	-0.733	-2.571	-1.322
H10	-0.524	-1.256	-2.484
H11	0.753	-2.555	-2.199
H12	0.487	-0.165	1.976
H13	1.551	0.594	0.721
H14	-1.215	1.671	1.399

Relaxed:
atom	x (Å)	y (Å)	z (Å)
C1	-0.041	-1.912	-1.760
O2	0.597	-1.099	-0.764
C3	-0.238	-0.320	-0.072
O4	-1.428	-0.273	-0.248
C5	0.499	0.459	0.993
C6	-0.178	1.784	1.254
Br7	0.556	2.601	2.844
Br8	0.018	2.958	-0.272
H9	-0.772	-2.569	-1.297
H10	-0.537	-1.283	-2.493
H11	0.757	-2.485	-2.219
H12	0.469	-0.135	1.908
H13	1.541	0.599	0.715
H14	-1.242	1.676	1.414

**N#CCC(=O)/C=C/O**

Relaxed:
atom	x (Å)	y (Å)	z (Å)
N1	0.884	-2.470	1.625
C2	0.606	-2.140	0.553
C3	0.245	-1.678	-0.783
C4	0.059	-0.161	-0.921
O5	0.076	0.305	-2.042
C6	-0.161	0.624	0.294
C7	-0.365	1.946	0.180
O8	-0.576	2.804	1.184
H9	1.000	-1.984	-1.504
H10	-0.695	-2.147	-1.078
H11	-0.147	0.136	1.259
H12	-0.373	2.429	-0.788
H13	-0.552	2.333	2.024

0.517 eV higher:
atom	x (Å)	y (Å)	z (Å)
N1	0.918	-2.466	1.655
C2	0.627	-2.154	0.550
C3	0.242	-1.660	-0.803
C4	0.040	-0.144	-0.947
O5	0.112	0.318	-1.988
C6	-0.141	0.623	0.309
C7	-0.352	1.950	0.196
O8	-0.570	2.744	1.161
H9	1.016	-1.984	-1.471
H10	-0.675	-2.148	-1.097
H11	-0.169	0.131	1.269
H12	-0.344	2.443	-0.814
H13	-0.588	2.365	2.015

**C#CC/C=C/CO[C@@H](C=C)CC(C)=O**

Relaxed:
atom	x (Å)	y (Å)	z (Å)
C1	1.049	4.574	1.544
C2	0.168	4.191	0.816
C3	-0.897	3.718	-0.064
C4	-1.256	2.267	0.116
C5	-0.715	1.436	1.005
C6	-1.127	0.004	1.123
O7	-0.045	-0.902	0.919
C8	0.505	-0.851	-0.387
C9	1.883	-0.255	-0.392
C10	2.552	0.118	0.695
C11	0.531	-2.276	-0.917
C12	-0.861	-2.824	-1.159
C13	-0.995	-4.322	-1.160
O14	-1.809	-2.094	-1.353
H15	1.826	4.916	2.181
H16	-0.598	3.883	-1.102
H17	-1.787	4.332	0.092
H18	-2.027	1.899	-0.553
H19	0.066	1.789	1.668
H20	-1.934	-0.220	0.420
H21	-1.475	-0.209	2.134
H22	-0.144	-0.257	-1.037
H23	2.338	-0.147	-1.371
H24	2.111	0.012	1.676
H25	3.545	0.535	0.622
H26	1.068	-2.915	-0.213
H27	1.072	-2.327	-1.867
H28	-0.845	-4.689	-0.144
H29	-0.222	-4.774	-1.782
H30	-1.981	-4.611	-1.511

2.837 eV higher:
atom	x (Å)	y (Å)	z (Å)
C1	1.029	4.619	1.507
C2	0.196	4.199	0.864
C3	-0.820	3.752	0.027
C4	-1.236	2.271	0.115
C5	-0.682	1.390	1.029
C6	-1.038	-0.030	1.170
O7	-0.071	-0.902	1.026
C8	0.494	-0.902	-0.407
C9	1.874	-0.310	-0.357
C10	2.559	0.088	0.583
C11	0.524	-2.256	-0.948
C12	-0.878	-2.882	-1.199
C13	-0.925	-4.349	-1.153
O14	-1.825	-2.089	-1.272
H15	1.858	4.892	2.170
H16	-0.565	3.833	-1.134
H17	-1.754	4.330	0.151
H18	-2.041	1.943	-0.538
H19	0.118	1.796	1.669
H20	-1.988	-0.204	0.375
H21	-1.469	-0.181	2.196
H22	-0.159	-0.254	-1.016
H23	2.364	-0.180	-1.349
H24	2.076	-0.047	1.763
H25	3.534	0.520	0.620
H26	1.076	-3.023	-0.199
H27	1.053	-2.273	-1.900
H28	-0.824	-4.707	-0.160
H29	-0.238	-4.811	-1.837
H30	-1.968	-4.615	-1.460

**C=C/C=C/CO[C@@H](Br)C=C**

Relaxed:
atom	x (Å)	y (Å)	z (Å)
C1	0.780	0.455	-3.987
C2	1.211	0.590	-2.729
C3	0.866	-0.338	-1.665
C4	1.276	-0.207	-0.396
C5	0.913	-1.177	0.676
O6	0.105	-0.585	1.704
C7	-1.100	-0.109	1.280
Br8	-2.337	-1.620	0.750
C9	-1.795	0.660	2.343
C10	-1.294	0.855	3.560
H11	1.051	1.163	-4.756
H12	0.144	-0.373	-4.272
H13	1.849	1.425	-2.462
H14	0.234	-1.180	-1.931
H15	1.893	0.638	-0.111
H16	1.794	-1.531	1.207
H17	0.381	-2.035	0.259
H18	-1.035	0.433	0.338
H19	-2.757	1.064	2.056
H20	-1.841	1.431	4.291
H21	-0.338	0.443	3.842

0.179 eV higher:
atom	x (Å)	y (Å)	z (Å)
C1	0.780	0.455	-3.987
C2	1.211	0.590	-2.729
C3	0.866	-0.338	-1.665
C4	1.276	-0.207	-0.396
C5	0.913	-1.177	0.676
O6	0.105	-0.585	1.704
C7	-1.100	-0.109	1.280
Br8	-2.460	-1.771	0.697
C9	-1.795	0.660	2.343
C10	-1.294	0.855	3.560
H11	1.051	1.163	-4.756
H12	0.144	-0.373	-4.272
H13	1.849	1.425	-2.462
H14	0.234	-1.180	-1.931
H15	1.893	0.638	-0.111
H16	1.794	-1.531	1.207
H17	0.381	-2.035	0.259
H18	-1.035	0.433	0.338
H19	-2.757	1.064	2.056
H20	-1.841	1.431	4.291
H21	-0.338	0.443	3.842